## Isomers, calculated (gas phase, 298.15 K)

### C6H8O3 (±0.008 eV)

{"isomer": "C=CC(=O)/C=C\\C(O)O", "delta_h_relative_to_the_lowest_isomer_listed_ev": 0.024}
{"isomer": "C=CC(=O)/C=C/C(O)O", "delta_h_relative_to_the_lowest_isomer_listed_ev": 0.000}

### C7H10FN3 (±0.02 eV)

{"isomer": "NCN(N)c1ccccc1F", "delta_h_relative_to_the_lowest_isomer_listed_ev": 1.342}
{"isomer": "NN[C@@H](N)c1ccc(F)cc1", "delta_h_relative_to_the_lowest_isomer_listed_ev": 1.132}
{"isomer": "CC(C)(C)c1cnnc(F)n1", "delta_h_relative_to_the_lowest_isomer_listed_ev": 0.931}
{"isomer": "NCc1cc(NCF)ccn1", "delta_h_relative_to_the_lowest_isomer_listed_ev": 0.186}
{"isomer": "Cc1nc(CCN)cnc1F", "delta_h_relative_to_the_lowest_isomer_listed_ev": 0.141}
{"isomer": "CNc1cc(F)ncc1CN", "delta_h_relative_to_the_lowest_isomer_listed_ev": 0.000}

### C7H13NO3 (±0.009 eV)

{"isomer": "CO[C@@H]1CC[C@H](C(=O)O)NC1", "delta_h_relative_to_the_lowest_isomer_listed_ev": 0.031}
{"isomer": "CO[C@@H]1CC[C@@H](C(=O)O)NC1", "delta_h_relative_to_the_lowest_isomer_listed_ev": 0.000}

### C12H12N2O2 (±0.011 eV)

{"isomer": "O/N=C(\\CNc1ccccc1)c1ccoc1", "delta_h_relative_to_the_lowest_isomer_listed_ev": 0.024}
{"isomer": "O/N=C(/CNc1ccccc1)c1ccoc1", "delta_h_relative_to_the_lowest_isomer_listed_ev": 0.000}